**Computed bond dissociation enthalpy by substituent (gas phase, 298.15 K, ±2 kJ/mol)**

substituent: molecule; product; bond dissociation enthalpy (kJ/mol)
cyclopropyl: CCNC(=O)NCC1CC1; CCNC(=O)[N]CC1CC1 + [H]; 423
methylthio: CCNC(=O)NCSC; CCNC(=O)[N]CSC + [H]; 424
carbamoyl: CCNC(=O)NCC(N)=O; CCNC(=O)[N]CC(N)=O + [H]; 425
vinyl: C=CCNC(=O)NCC; C=CC[N]C(=O)NCC + [H]; 427
trifluoromethyl: CCNC(=O)NCC(F)(F)F; CCNC(=O)[N]CC(F)(F)F + [H]; 428
methoxy: CCNC(=O)NCOC; CCNC(=O)[N]COC + [H]; 436
acetamido: CCNC(=O)NCNC(C)=O; CCNC(=O)[N]CNC(C)=O + [H]; 443
acetoxy: CCNC(=O)NCOC(C)=O; CCNC(=O)[N]COC(C)=O + [H]; 443

carbamoyl: CCCNC(=O)c1cccc(C(N)=O)c1; CC[CH]NC(=O)c1cccc(C(N)=O)c1 + [H]; 388
ethyl: CCCNC(=O)c1cccc(CC)c1; CC[CH]NC(=O)c1cccc(CC)c1 + [H]; 388
tert-butyl: CCCNC(=O)c1cccc(C(C)(C)C)c1; CC[CH]NC(=O)c1cccc(C(C)(C)C)c1 + [H]; 389
bromo: CCCNC(=O)c1cccc(Br)c1; CC[CH]NC(=O)c1cccc(Br)c1 + [H]; 389
acetyl: CCCNC(=O)c1cccc(C(C)=O)c1; CC[CH]NC(=O)c1cccc(C(C)=O)c1 + [H]; 389
vinyl: C=Cc1cccc(C(=O)NCCC)c1; C=Cc1cccc(C(=O)N[CH]CC)c1 + [H]; 389
nitro: CCCNC(=O)c1cccc([N+](=O)[O-])c1; CC[CH]NC(=O)c1cccc([N+](=O)[O-])c1 + [H]; 389
methylthio: CCCNC(=O)c1cccc(SC)c1; CC[CH]NC(=O)c1cccc(SC)c1 + [H]; 391